Computed bonds broken and formed (isolated molecules, 298.15 K, bond dissociation enthalpies in kcal/mol, from a machine-learned potential, ±0.5 kcal/mol):

Sc1ncccc1Cl + O (water) → Oc1cccnc1S + Cl (hydrogen chloride); broken C-Cl in Sc1ncccc1Cl 96.7, O-H in O (water) 118.6; formed C-O in Oc1cccnc1S 111.9, Cl-H in Cl (hydrogen chloride) 103.0; ΔH 215.3 - 214.9 = 0.4 kcal/mol